# Bond strengths (computed, gas phase, 298.15 K, some bonds left out, ±0.5 kcal/mol)

## CNC1CC(C)(OC(=O)C2CCCC2)Cc2cncnc21

bond	radicals formed	bond dissociation enthalpy (kcal/mol)
C-H	CNC1CC(C)(OC(=O)C2CCCC2)Cc2cn[c]nc21 + hydrogen atom, [H]	108.7
C-H	CNC1CC(C)(OC(=O)C2CCCC2)Cc2[c]ncnc21 + hydrogen atom, [H]	106.5
C-H	[CH2]C1(OC(=O)C2CCCC2)Cc2cncnc2C(NC)C1 + hydrogen atom, [H]	102.9
C-O	CNC1CC(C)([O])Cc2cncnc21 + O=[C]C1CCCC1	99.8
C-H	CNC1[CH]C(C)(OC(=O)C2CCCC2)Cc2cncnc21 + hydrogen atom, [H]	99.7
N-H	C[N]C1CC(C)(OC(=O)C2CCCC2)Cc2cncnc21 + hydrogen atom, [H]	97.4
C-H	CNC1CC(C)(OC(=O)C2C[CH]CC2)Cc2cncnc21 + hydrogen atom, [H]	96.7
C-H	CNC1CC(C)(OC(=O)C2[CH]CCC2)Cc2cncnc21 + hydrogen atom, [H]	96.4
C-H	[CH2]NC1CC(C)(OC(=O)C2CCCC2)Cc2cncnc21 + hydrogen atom, [H]	93.3
C-C	CNC1C[C](OC(=O)C2CCCC2)Cc2cncnc21 + methyl radical, [CH3]	91.0
C-C	CNC1CC(C)(O[C]=O)Cc2cncnc21 + [CH]1CCCC1	89.9
C-H	CNC1CC(C)(OC(=O)C2CCCC2)[CH]c2cncnc21 + hydrogen atom, [H]	89.3
C-H	CNC1CC(C)(OC(=O)[C]2CCCC2)Cc2cncnc21 + hydrogen atom, [H]	89.1
C-O	CNC1C[C](C)Cc2cncnc21 + [O]C(=O)C1CCCC1	89.1
C-N	methyl radical, [CH3] + CC1(OC(=O)C2CCCC2)Cc2cncnc2C([NH])C1	80.8
C-H	CN[C]1CC(C)(OC(=O)C2CCCC2)Cc2cncnc21 + hydrogen atom, [H]	74.5
C-N	C[NH] + CC1(OC(=O)C2CCCC2)C[CH]c2ncncc2C1	71.5

## CNC1CC(N)(N)CO1

bond	radicals formed	bond dissociation enthalpy (kcal/mol)
C-H	CNC1[CH]C(N)(N)CO1 + hydrogen atom, [H]	101.6
N-H	CNC1CC([NH])(N)CO1 + hydrogen atom, [H]	99.4
N-H	C[N]C1CC(N)(N)CO1 + hydrogen atom, [H]	96.5
C-H	CNC1CC(N)(N)[CH]O1 + hydrogen atom, [H]	92.9
C-H	[CH2]NC1CC(N)(N)CO1 + hydrogen atom, [H]	92.6
C-H	CN[C]1CC(N)(N)CO1 + hydrogen atom, [H]	92.0
C-N	methyl radical, [CH3] + [NH]C1CC(N)(N)CO1	83.1
C-N	C[NH] + NC1(N)C[CH]OC1	83.1
C-N	CNC1C[C](N)CO1 + amino radical, [NH2]	83.0

## CNC1CC(N)C1

bond	radicals formed	bond dissociation enthalpy (kcal/mol)
C-H	CNC1[CH]C(N)C1 + hydrogen atom, [H]	101.4
N-H	CNC1CC([NH])C1 + hydrogen atom, [H]	99.5
N-H	C[N]C1CC(N)C1 + hydrogen atom, [H]	93.7
C-H	CNC1C[C](N)C1 + hydrogen atom, [H]	92.8
C-H	[CH2]NC1CC(N)C1 + hydrogen atom, [H]	92.6
C-H	CN[C]1CC(N)C1 + hydrogen atom, [H]	92.5
C-N	CNC1C[CH]C1 + amino radical, [NH2]	88.2
C-N	C[NH] + NC1C[CH]C1	85.1
C-N	methyl radical, [CH3] + [NH]C1CC(N)C1	80.9

## CNC1CC(OC)C1

bond	radicals formed	bond dissociation enthalpy (kcal/mol)
C-H	CNC1[CH]C(OC)C1 + hydrogen atom, [H]	102.0
C-H	[CH2]OC1CC(NC)C1 + hydrogen atom, [H]	96.3
C-H	CNC1C[C](OC)C1 + hydrogen atom, [H]	96.1
N-H	C[N]C1CC(OC)C1 + hydrogen atom, [H]	94.2
C-H	CN[C]1CC(OC)C1 + hydrogen atom, [H]	92.7
C-H	[CH2]NC1CC(OC)C1 + hydrogen atom, [H]	92.5
C-O	CNC1C[CH]C1 + methoxy radical, C[O]	88.9
C-N	C[NH] + COC1C[CH]C1	85.2
C-O	CNC1CC([O])C1 + methyl radical, [CH3]	81.9
C-N	methyl radical, [CH3] + COC1CC([NH])C1	81.5

## CNC1CC([N+](=O)[O-])C1

bond	radicals formed	bond dissociation enthalpy (kcal/mol)
C-H	CNC1[CH]C([N+](=O)[O-])C1 + hydrogen atom, [H]	102.2
C-H	CNC1C[C]([N+](=O)[O-])C1 + hydrogen atom, [H]	96.6
N-H	C[N]C1CC([N+](=O)[O-])C1 + hydrogen atom, [H]	95.1
C-H	CN[C]1CC([N+](=O)[O-])C1 + hydrogen atom, [H]	93.1
C-H	[CH2]NC1CC([N+](=O)[O-])C1 + hydrogen atom, [H]	92.9
C-N	C[NH] + O=[N+]([O-])C1C[CH]C1	86.2
C-N	methyl radical, [CH3] + [NH]C1CC([N+](=O)[O-])C1	82.6
C-N	CNC1C[CH]C1 + O=[N+][O-]	64.5

## CNC1CC1NC(C)=O

bond	radicals formed	bond dissociation enthalpy (kcal/mol)
C-H	CNC1[CH]C1NC(C)=O + hydrogen atom, [H]	109.8
C-N	CNC1[CH]C1 + CC([NH])=O	105.4
C-H	CNC1C[C]1NC(C)=O + hydrogen atom, [H]	102.0
C-H	CN[C]1CC1NC(C)=O + hydrogen atom, [H]	99.3
C-H	[CH2]C(=O)NC1CC1NC + hydrogen atom, [H]	98.3
C-N	C[NH] + CC(=O)NC1[CH]C1	94.3
C-H	[CH2]NC1CC1NC(C)=O + hydrogen atom, [H]	93.4
N-H	C[N]C1CC1NC(C)=O + hydrogen atom, [H]	91.7
C-N	CNC1CC1[NH] + acetyl radical, C[C]=O	90.7
C-C	CNC1CC1N[C]=O + methyl radical, [CH3]	88.2
C-N	methyl radical, [CH3] + CC(=O)NC1CC1[NH]	77.9

## CNC1CC2CCCC2C1

bond	radicals formed	bond dissociation enthalpy (kcal/mol)
C-H	CNC1CC2C[CH]CC2C1 + hydrogen atom, [H]	99.4
C-H	CNC1[CH]C2CCCC2C1 + hydrogen atom, [H]	99.1
C-H	CNC1CC2[CH]CCC2C1 + hydrogen atom, [H]	98.9
C-H	CNC1C[C]2CCCC2C1 + hydrogen atom, [H]	97.7
N-H	C[N]C1CC2CCCC2C1 + hydrogen atom, [H]	94.3
C-H	[CH2]NC1CC2CCCC2C1 + hydrogen atom, [H]	92.9
C-H	CN[C]1CC2CCCC2C1 + hydrogen atom, [H]	91.3
C-N	C[NH] + [CH]1CC2CCCC2C1	83.3
C-N	methyl radical, [CH3] + [NH]C1CC2CCCC2C1	81.7